## Conformers, calculated (isolated molecules, atoms numbered as in the SMILES, hydrogens last, machine-learned potential, ±0.4 kJ/mol)

### N#C[C@H]1CCN(Cc2ccccc2)C(=O)C1

conformer: shape, relative energy (kJ/mol)
- 1: C5-N6-C7-C8 -76°; N6-C7-C8-C9 -67°, 0.00
- 2: C5-N6-C7-C8 -68°; N6-C7-C8-C9 110°, 0.38
- 3: C5-N6-C7-C8 65°; N6-C7-C8-C9 -118°, 0.92

### N#C[C@H]1CCN(Cl)C(=O)C1

- 1: differs in other angles, 0.00
- 2: differs in other angles, 0.16
- 3: differs in other angles, 12.81
- 4: differs in other angles, 18.07

### N#C[C@H]1CCNC(=O)C1

- 1: differs in other angles, 0.00
- 2: differs in other angles, 0.27
- 3: differs in other angles, 11.92

### N#CN1CC[C@H](C(N)=O)CC1=O

- 1: C5-C6-C7-N8 116°; C6-C7-N8-H18 179°, 0.00
- 2: C5-C6-C7-N8 89°; C6-C7-N8-H18 12°, 0.46
- 3: C5-C6-C7-N8 -127°; C6-C7-N8-H18 -180°, 0.92